## Geometry, computed (gas phase, Å, at the energy minimum)

23
C7H12F2N2
F 0.036 2.594 1.791
H -0.965 -0.539 -3.170
H 0.174 -2.157 -1.451
H 1.403 -0.592 -2.756
N 0.839 -0.195 -2.016
N -1.013 0.733 -0.044
H 2.177 -1.500 0.052
C -0.986 -0.375 -0.991
C 1.130 -1.293 0.280
F -0.266 1.197 3.447
C -0.461 0.356 1.253
H -1.056 -0.477 1.643
C 0.346 -1.168 -1.010
H -1.735 1.814 2.244
C -0.566 0.108 -2.385
H 1.565 0.778 0.728
H 1.413 -0.251 2.151
H -0.426 1.475 -0.411
C 1.005 -0.052 1.160
H 0.746 -2.158 0.828
H -1.900 -0.960 -0.907
C -0.690 1.513 2.194
H -0.768 1.151 -2.630

Structure: FC(F)[C@@H]1CC[C@@H]2NC[C@@H]2N1

23
C7H12F2N2
C -1.591 -0.019 0.766
N 1.113 0.003 -0.596
F -0.954 0.832 -3.437
H 2.179 0.081 2.101
H -1.927 -1.051 0.648
N 0.235 -0.758 2.605
H 0.394 1.878 -2.402
H 0.083 1.064 1.510
H 0.234 -0.238 3.473
H -0.420 -0.980 -1.713
H 2.152 -1.713 2.127
C 0.131 0.844 -2.620
C -0.243 0.018 1.433
C 0.790 -0.716 0.612
H -2.367 0.536 1.292
H -2.199 0.577 -1.240
H 0.397 -1.721 0.402
H 1.819 -0.477 -1.143
C 1.576 -0.813 1.928
F 1.158 0.289 -3.323
C -0.135 0.029 -1.379
H -1.107 1.698 -0.440
C -1.318 0.638 -0.604

Structure: FC(F)[C@@H]1CC[C@H]2NC[C@@H]2N1